A relaxed molecule: calculated positions (Å); atoms in the order of the SMILES, hydrogens last

atom x y z
C1 0.178 1.182 -2.487
C2 0.346 -0.314 -2.443
O3 0.698 -0.954 -3.407
C4 0.075 -1.010 -1.101
C5 -1.213 -0.555 -0.484
C6 -1.296 0.088 0.678
C7 -0.098 0.433 1.513
C8 -0.299 -0.034 2.944
F9 -1.408 0.497 3.475
F10 -0.409 -1.360 3.035
F11 0.726 0.337 3.722
C12 1.182 -0.122 0.959
C13 1.252 -0.771 -0.201
H14 -0.885 1.419 -2.534
H15 0.573 1.643 -1.583
H16 0.674 1.577 -3.368
H17 0.018 -2.073 -1.345
H18 -2.120 -0.768 -1.036
H19 -2.262 0.388 1.061
H20 -0.016 1.523 1.601
H21 2.074 0.020 1.553
H22 2.207 -1.146 -0.546

Bonds of each atom but hydrogen, with their lengths:
C1: C2 1.506, H14 1.090, H15 1.089, H16 1.085
C2: C1 1.506, O3 1.209, C4 1.536
O3: C2 1.209
C4: C2 1.536, C5 1.499, C13 1.501, H17 1.092
C5: C4 1.499, C6 1.331, H18 1.083
C6: C5 1.331, C7 1.500, H19 1.082
C7: C6 1.500, C8 1.519, C12 1.501, H20 1.097
C8: C7 1.519, F9 1.339, F10 1.334, F11 1.339
F9: C8 1.339
F10: C8 1.334
F11: C8 1.339
C12: C7 1.501, C13 1.331, H21 1.081
C13: C4 1.501, C12 1.331, H22 1.082

Double bonds: C2=O3, C5=C6, C12=C13

SMILES: CC(=O)[C@@H]1C=C[C@@H](C(F)(F)F)C=C1